**Calculated electron affinities of radicals (gas phase, 298.15 K, machine-learned potential, ±0.6 kcal/mol)**

radical: anion, electron affinity (kcal/mol)
- O=C(O)[C](N[SiH3])Oc1ccccc1: O=C(O)[C-](N[SiH3])Oc1ccccc1, 35.2
- O=C(O)[C](NC1CC1)c1ccco1: O=C(O)[C-](NC1CC1)c1ccco1, 42.7
- O=C(O)C([N]S)B(O)O: O=C(O)C([N-]S)B(O)O, 42.8
- O=C(O)C(N[S])B(O)O: O=C(O)C(N[S-])B(O)O, 45.1
- O=C(O)[C](NCCl)c1ccco1: O=C(O)[C-](NCCl)c1ccco1, 46.0
- O=C(O)[C](NCc1ccccc1)c1ccncc1: O=C(O)[C-](NCc1ccccc1)c1ccncc1, 49.2
- O=C(O)[C](NC(F)F)c1ccccc1: O=C(O)[C-](NC(F)F)c1ccccc1, 49.3
- O=C(O)[C](NS)B(O)O: O=C(O)[C-](NS)B(O)O, 54.1
- O=C(O)C(N[S])c1ccc([N+](=O)[O-])cc1: O=C(O)C(N[S-])c1ccc([N+](=O)[O-])cc1, 60.5
- O=C(O)[C](NS)c1ccc([N+](=O)[O-])cc1: O=C(O)[C-](NS)c1ccc([N+](=O)[O-])cc1, 63.5
- O=C(O)C([N]C(F)F)c1ccccc1: O=C(O)C([N-]C(F)F)c1ccccc1, 78.3
- O=C(O)C([N][SiH3])Oc1ccccc1: O=C(O)C([N-][SiH3])Oc1ccccc1, 78.4
- [O]B(O)C(NS)C(=O)O: O=C(O)C(NS)B([O-])O, 87.9
- [O]C(=O)C(NCCl)c1ccco1: O=C([O-])C(NCCl)c1ccco1, 94.7
- [O]C(=O)C(NF)c1ccccc1: O=C([O-])C(NF)c1ccccc1, 96.3
- [O]C(=O)C(NC(F)F)c1ccccc1: O=C([O-])C(NC(F)F)c1ccccc1, 96.5
- [O]C(=O)C(N[SiH3])Oc1ccccc1: O=C([O-])C(N[SiH3])Oc1ccccc1, 97.6
- [O]C(=O)C(NCl)c1ccc(F)cc1: O=C([O-])C(NCl)c1ccc(F)cc1, 99.2
- [O]C(=O)C(NS)B(O)O: O=C([O-])C(NS)B(O)O, 102.3
- [O]C(=O)C(NF)C(F)F: O=C([O-])C(NF)C(F)F, 103.3